## Molecules in contact (calculated, isolated molecules, best geometry found, against the relaxed molecules far apart, ±0.4 kJ/mol)

pair: binding energy (kJ/mol)
CC#CC(C)C with hydrogen bromide (Br): 21
C[C@@H](N)C(=O)O with water (O): 44

18
CC#CC(C)C and Br, binding energy 21 kJ/mol
C 1.51 1.88 1.82
C 0.79 0.90 1.02
C 0.18 0.09 0.36
C -0.56 -0.88 -0.46
C -0.01 -2.29 -0.26
C -0.52 -0.47 -1.93
H 2.59 1.79 1.67
H 1.21 2.89 1.55
H 1.31 1.74 2.88
H -1.60 -0.86 -0.12
H -0.58 -3.00 -0.85
H -0.06 -2.58 0.79
H 1.03 -2.34 -0.57
H 0.50 -0.47 -2.30
H -1.10 -1.18 -2.53
H -0.94 0.52 -2.08
Br -2.49 2.51 0.44
H -1.28 1.75 0.56

16
C[C@@H](N)C(=O)O and O, binding energy 44 kJ/mol
C 1.79 0.64 0.80
C 0.34 0.28 1.13
N -0.33 1.42 1.72
C -0.33 -0.25 -0.12
O -1.14 0.38 -0.77
O 0.10 -1.47 -0.45
H 2.28 0.99 1.70
H 2.32 -0.21 0.39
H 1.81 1.45 0.06
H 0.35 -0.54 1.86
H -1.28 1.17 1.96
H -0.41 2.15 1.02
H -0.35 -1.74 -1.28
O -1.36 -1.55 -2.75
H -1.62 -0.71 -2.34
H -2.17 -2.02 -2.94